## Electron affinities of radicals (computed, gas phase, 298.15 K, machine-learned potential, ±0.5 kcal/mol)

radical          anion             electron affinity (kcal/mol)
[O]N=COC(F)(F)F  [O-]N=COC(F)(F)F  49.9